## Calculated reaction thermochemistry (isolated molecules, 298.15 K, ±0.8 kcal/mol)

| reaction | heat of reaction (kcal/mol) | Gibbs energy of reaction (kcal/mol) |
| --- | --- | --- |
| CC (ethane) + Cc1cscc1C(C)C ⇌ CCc1cscc1C(C)C + C (methane) | -2.5 | -1.5 |
| CCc1c(C(C)C)csc1[N+](=O)[O-] + O (water) ⇌ CCc1cscc1C(C)C + O[N+](=O)[O-] (nitric acid) | 27.6 | 25.6 |
| CCc1csc(Cl)c1C(C)C + Cl (hydrogen chloride) ⇌ CCc1cscc1C(C)C + ClCl (chlorine) | 25.7 | 25.1 |
| CC(C)c1cscc1C(C)Cl + Cl (hydrogen chloride) ⇌ CCc1cscc1C(C)C + ClCl (chlorine) | 30.9 | 30.1 |
| CCc1c(C(C)C)csc1Cl + Cl (hydrogen chloride) ⇌ CCc1cscc1C(C)C + ClCl (chlorine) | 27.2 | 26.8 |
| CCc1cscc1C(C)CCl + Cl (hydrogen chloride) ⇌ CCc1cscc1C(C)C + ClCl (chlorine) | 29.3 | 28.8 |
| CCc1csc([N+](=O)[O-])c1C(C)C + O (water) ⇌ CCc1cscc1C(C)C + O[N+](=O)[O-] (nitric acid) | 25.2 | 23.2 |
| CC1CCCNN(C(F)F)C1 + COC=O (methyl formate) ⇌ COC(=O)C1CCCNN(C(F)F)C1 + C (methane) | -7.1 | -4.9 |
| COC(=O)C1CN(C(F)F)NCCC1Cl + Cl (hydrogen chloride) ⇌ COC(=O)C1CCCNN(C(F)F)C1 + ClCl (chlorine) | 30.1 | 29.2 |
| CO (methanol) + O=C(O)C1CCCNN(C(F)F)C1 ⇌ COC(=O)C1CCCNN(C(F)F)C1 + O (water) | -4.3 | -2.8 |
| COC(=O)C1CCC(Cl)NN(C(F)F)C1 + Cl (hydrogen chloride) ⇌ COC(=O)C1CCCNN(C(F)F)C1 + ClCl (chlorine) | 33.2 | 32.4 |
| CSC(Br)C(Br)c1cccc(C)c1 ⇌ CSC=Cc1cccc(C)c1 + BrBr (bromine) | 23.1 | 10.8 |
| CSC=Cc1ccc([N+](=O)[O-])c(C)c1 + O (water) ⇌ CSC=Cc1cccc(C)c1 + O[N+](=O)[O-] (nitric acid) | 29.1 | 26.9 |
| CSC=Cc1ccc(Cl)c(C)c1 + Cl (hydrogen chloride) ⇌ CSC=Cc1cccc(C)c1 + ClCl (chlorine) | 30.3 | 29.1 |
| CSC1CC=CCC1c1cccc(C)c1 ⇌ CSC=Cc1cccc(C)c1 + C=CC=C (1,3-butadiene) | 36.2 | 20.4 |
| CSCC(O)c1cccc(C)c1 ⇌ CSC=Cc1cccc(C)c1 + O (water) | 8.2 | -4.2 |
| CSC=Cc1cccc(C)c1Cl + Cl (hydrogen chloride) ⇌ CSC=Cc1cccc(C)c1 + ClCl (chlorine) | 29.6 | 28.2 |
| CSC=Cc1cccc(CCl)c1 + Cl (hydrogen chloride) ⇌ CSC=Cc1cccc(C)c1 + ClCl (chlorine) | 27.3 | 26.2 |
| CSC(Cl)Cc1cccc(C)c1 ⇌ CSC=Cc1cccc(C)c1 + Cl (hydrogen chloride) | 11.6 | 0.3 |
| C#C (acetylene) + CSc1cccc(C#N)c1C ⇌ C#Cc1c(C#N)cccc1SC + C (methane) | -6.1 | -5.5 |
| C#Cc1c(C)cccc1SC + C#N (hydrogen cyanide) ⇌ C#Cc1c(C#N)cccc1SC + C (methane) | -6.4 | -5.8 |
| C#Cc1c(C#N)cccc1SCCl + Cl (hydrogen chloride) ⇌ C#Cc1c(C#N)cccc1SC + ClCl (chlorine) | 27.1 | 26.1 |
| C=Cc1c(C#N)cccc1SC ⇌ C#Cc1c(C#N)cccc1SC + [H][H] (hydrogen) | 41.2 | 32.1 |
| C#Cc1c(C#N)ccc([N+](=O)[O-])c1SC + O (water) ⇌ C#Cc1c(C#N)cccc1SC + O[N+](=O)[O-] (nitric acid) | 22.8 | 21.7 |
| C#Cc1c(C#N)cccc1S(C)=O + O (water) ⇌ C#Cc1c(C#N)cccc1SC + OO (hydrogen peroxide) | 51.6 | 49.9 |
| C#Cc1c(SC)ccc(Cl)c1C#N + Cl (hydrogen chloride) ⇌ C#Cc1c(C#N)cccc1SC + ClCl (chlorine) | 26.8 | 26.3 |
| C#Cc1c(C#N)cc([N+](=O)[O-])cc1SC + O (water) ⇌ C#Cc1c(C#N)cccc1SC + O[N+](=O)[O-] (nitric acid) | 27.0 | 25.7 |
| O=C1C=CC=CC1c1ccc(C(F)(F)F)cc1Cl + Cl (hydrogen chloride) ⇌ O=C1C=CC=CC1c1ccc(C(F)(F)F)cc1 + ClCl (chlorine) | 28.5 | 27.5 |
| O=C1CC(Cl)C=CC1c1ccc(C(F)(F)F)cc1 ⇌ O=C1C=CC=CC1c1ccc(C(F)(F)F)cc1 + Cl (hydrogen chloride) | 8.6 | -2.5 |
| O=C1C(c2ccc(C(F)(F)F)cc2)C=CC(Br)C1Br ⇌ O=C1C=CC=CC1c1ccc(C(F)(F)F)cc1 + BrBr (bromine) | 20.4 | 8.5 |
| ON=C1C=CC=CC1c1ccc(C(F)(F)F)cc1 + O (water) ⇌ O=C1C=CC=CC1c1ccc(C(F)(F)F)cc1 + NO (hydroxylamine) | 12.7 | 10.8 |
| O=C1C(Cl)CC=CC1c1ccc(C(F)(F)F)cc1 ⇌ O=C1C=CC=CC1c1ccc(C(F)(F)F)cc1 + Cl (hydrogen chloride) | 6.5 | -4.5 |
| COC1(O)C=CC=CC1c1ccc(C(F)(F)F)cc1 ⇌ O=C1C=CC=CC1c1ccc(C(F)(F)F)cc1 + CO (methanol) | 5.6 | -7.8 |
| Cc1ccc(C2C=CC=CC2=O)cc1 + FC(F)F (fluoroform) ⇌ O=C1C=CC=CC1c1ccc(C(F)(F)F)cc1 + C (methane) | -5.4 | -2.7 |
| O=C1C2C=CC(CC2)C1c1ccc(C(F)(F)F)cc1 ⇌ O=C1C=CC=CC1c1ccc(C(F)(F)F)cc1 + C=C (ethylene) | 30.5 | 16.7 |
| COOc1cccc([N+](=O)[O-])n1 + O (water) ⇌ COOc1ccccn1 (2-methylperoxypyridine) + O[N+](=O)[O-] (nitric acid) | 28.6 | 26.9 |
| COOc1cccc(Cl)n1 + Cl (hydrogen chloride) ⇌ COOc1ccccn1 (2-methylperoxypyridine) + ClCl (chlorine) | 30.4 | 29.9 |
| COOc1ccc([N+](=O)[O-])cn1 + O (water) ⇌ COOc1ccccn1 (2-methylperoxypyridine) + O[N+](=O)[O-] (nitric acid) | 29.0 | 27.6 |
| ClCOOc1ccccn1 + Cl (hydrogen chloride) ⇌ COOc1ccccn1 (2-methylperoxypyridine) + ClCl (chlorine) | 30.5 | 29.4 |
| CO (methanol) + Oc1ccccn1 (2-hydroxypyridine) ⇌ COOc1ccccn1 (2-methylperoxypyridine) + [H][H] (hydrogen) | 75.4 | 78.4 |
| COOc1cc(Cl)ccn1 + Cl (hydrogen chloride) ⇌ COOc1ccccn1 (2-methylperoxypyridine) + ClCl (chlorine) | 29.2 | 28.7 |